Computed forces (±0.9 kJ/mol/Å), one bond to hydrogen stretched or pressed. Atoms in the order of the SMILES, hydrogens last

molecule                      bond    relaxed length (Å)  length (Å)  force on H, away from its neighbour (kJ/mol/Å)  energy above the relaxed shape (kJ/mol)
C=C(C)/N=C/C=C/C1CC1          C1–H12  1.080               1.188       -271.8                                          16.3
O/N=C(\Cc1ccc(F)cc1)C(F)(F)F  C7–H20  1.079               1.404       -468.6                                          102.3